Computed bonds broken and formed (isolated molecules, 298.15 K, bond dissociation enthalpies in kJ/mol, ±2 kJ/mol)

O=Cc1cc2ccccc2o1 + OO (hydrogen peroxide) -> O (water) + O=C(O)c1cc2ccccc2o1: ΔH -359 kJ/mol
  broken: H-C in O=Cc1cc2ccccc2o1 382, O-O in OO (hydrogen peroxide) 210
  formed: H-O in O (water) 496, C-O in O=C(O)c1cc2ccccc2o1 455

CC(C)c1cscc1CO + F (hydrogen fluoride) -> OCF + CC(C)c1ccsc1: ΔH 26 kJ/mol
  broken: C-C in CC(C)c1cscc1CO 424, F-H in F (hydrogen fluoride) 570
  formed: C-F in OCF 488, C-H in CC(C)c1ccsc1 480

CCC1CC(=O)N(S)C1 + Cl (hydrogen chloride) -> CC(Cl)C1CC(=O)N(S)C1 + [H][H] (hydrogen): ΔH 53 kJ/mol
  broken: C-H in CCC1CC(=O)N(S)C1 409, Cl-H in Cl (hydrogen chloride) 431
  formed: C-Cl in CC(Cl)C1CC(=O)N(S)C1 352, H-H in [H][H] (hydrogen) 435